**Reaction energies, calculated (gas phase, 298.15 K, ±2 kJ/mol)**

reaction	type	reaction enthalpy (kJ/mol)	ΔG (kJ/mol)
CN(C)C=C[SiH3] + hydrogen, [H][H] = CN(C)CC[SiH3]	hydrogenation of the C=C bond	-90	-51
CN(C)C=C[SiH3] + hydrogen bromide, Br = CN(C)CC([SiH3])Br	addition of hydrogen bromide to the C=C bond	-33	14
CN(C)C=C[SiH3] + hydrogen chloride, Cl = CN(C)C(Cl)C[SiH3]	addition of hydrogen chloride to the C=C bond	-58	-11
CN(C)C=C[SiH3] + hydrogen chloride, Cl = CN(C)CC([SiH3])Cl	addition of hydrogen chloride to the C=C bond	-20	26
COC(=O)C=CC=[N+]=[N-] + hydrogen, [H][H] = COC(=O)CCC=[N+]=[N-]	hydrogenation of the C=C bond	-84	-51
COC(=O)C=CC=[N+]=[N-] + chlorine, ClCl = [N-]=[N+]=CC=CC(=O)OCCl + hydrogen chloride, Cl	chlorination of a saturated carbon	-112	-110
COC(=O)C=CC=[N+]=[N-] + hydrogen chloride, Cl = COC(=O)CC(Cl)C=[N+]=[N-]	addition of hydrogen chloride to the C=C bond	-22	20
COC(=O)C=CC=[N+]=[N-] + methane, C = CC=CC=[N+]=[N-] + methyl formate, COC=O	exchange of groups with methane	55	44
COC(=O)C=CCC#N + hydrogen chloride, Cl = COC(=O)CC(Cl)CC#N	addition of hydrogen chloride to the C=C bond	-60	-13
COC(=O)C=CCC#N + water, O = methanol, CO + N#CCC=CC(=O)O	hydrolysis of the C(=O)-O bond	22	17
COC(=O)C=CCC#N + hydrogen bromide, Br = COC(=O)C(Br)CCC#N	addition of hydrogen bromide to the C=C bond	-58	-12
COC(=O)C=CCC#N + methane, C = C=CC(=O)OC + CCC#N	exchange of groups with methane	17	9
COC(=O)C=CF + hydrogen chloride, Cl = COC(=O)C(Cl)CF	addition of hydrogen chloride to the C=C bond	-38	6
COC(=O)C=CF + bromine, BrBr = COC(=O)C(Br)C(F)Br	addition of bromine to the C=C bond	-91	-43
COC(=O)C=CF + 1,3-butadiene, C=CC=C = COC(=O)C1CC=CCC1F	Diels-Alder reaction with 1,3-butadiene	-172	-110
COC(=O)C=CF + hydrogen chloride, Cl = COC(=O)CC(F)Cl	addition of hydrogen chloride to the C=C bond	-61	-17
COC(=O)C=CN + hydrogen chloride, Cl = COC(=O)CC(N)Cl	addition of hydrogen chloride to the C=C bond	-29	18
COC(=O)C=CN + hydrogen bromide, Br = COC(=O)CC(N)Br	addition of hydrogen bromide to the C=C bond	-38	9
COC(=O)C=CN + hydrogen, [H][H] = COC(=O)CCN	hydrogenation of the C=C bond	-68	-31
COC(=O)C=CN + bromine, BrBr = COC(=O)C(Br)C(N)Br	addition of bromine to the C=C bond	-70	-21
COC(=O)C=CS + water, O = COC(=O)C(O)CS	addition of water to the C=C bond	-31	15
COC(=O)C=CS + methane, C = CC=CS + methyl formate, COC=O	exchange of groups with methane	53	41
COC(=O)C=CS + water, O = methanol, CO + O=C(O)C=CS	hydrolysis of the C(=O)-O bond	21	16
COC(=O)C=CS + hydrogen bromide, Br = COC(=O)C(Br)CS	addition of hydrogen bromide to the C=C bond	-45	-2